Conformers of O=[N+]([O-])c1cc(Cc2cnn(Cc3ccccc3)n2)ccn1 (calculated, gas phase, atoms numbered as in the SMILES, hydrogens last, machine-learned potential, ±0.1 kcal/mol):

| conformer | shape | energy above the lowest (kcal/mol) |
| --- | --- | --- |
| 1 | O1-N2-C4-C5 -167°; C5-C6-C7-C8 48°; C6-C7-C8-C9 100°; N10-N11-C12-C13 -88°; N11-C12-C13-C14 105° | 0.00 |
| 2 | O1-N2-C4-C5 -159°; C5-C6-C7-C8 51°; C6-C7-C8-C9 99°; N10-N11-C12-C13 -89°; N11-C12-C13-C14 99° | 0.01 |
| 3 | O1-N2-C4-C5 -171°; C5-C6-C7-C8 41°; C6-C7-C8-C9 101°; N10-N11-C12-C13 -84°; N11-C12-C13-C14 106° | 0.05 |
| 4 | O1-N2-C4-C5 -23°; C5-C6-C7-C8 -54°; C6-C7-C8-C9 -101°; N10-N11-C12-C13 89°; N11-C12-C13-C14 84° | 0.07 |